## Computed geometry and vibrations of CS(=O)(=O)C/C=N/CCO, C5H11NO3S (gas phase, Å, at the energy minimum)

Frequencies (harmonic, cm-1): 47, 87, 105, 126, 170, 207, 237, 267, 312, 318, 362, 382, 461, 505, 510, 554, 602, 703, 764, 852, 898, 925, 969, 984, 988, 1037, 1092, 1100, 1124, 1169, 1192, 1237, 1261, 1276, 1352, 1359, 1368, 1396, 1402, 1425, 1450, 1458, 1473, 1500, 1506, 1706, 3015, 3025, 3058, 3064, 3083, 3101, 3104, 3150, 3170, 3175, 3745
Zero-point energy: 4.644 eV
Entropy at 298.15 K (vibrations below 60 cm^-1 counted as 60): 433.5 J/(mol K)
Rotational constants (GHz): 2.169, 0.725, 0.664

21
CS(=O)(=O)C/C=N/CCO
C -0.66 -1.44 1.84
S -1.86 -0.49 0.96
O -1.83 -0.92 -0.42
O -3.09 -0.50 1.68
C -1.21 1.18 1.02
C -0.14 1.35 -0.02
N 0.99 0.80 0.12
C 1.87 0.83 -1.02
C 1.67 -0.46 -1.82
O 0.39 -0.52 -2.41
H 0.32 -1.24 1.41
H -0.70 -1.16 2.89
H -0.96 -2.48 1.71
H -0.83 1.35 2.03
H -2.07 1.81 0.84
H -0.41 1.90 -0.93
H 2.90 0.88 -0.68
H 1.66 1.68 -1.68
H 1.85 -1.32 -1.16
H 2.39 -0.50 -2.63
H -0.27 -0.74 -1.74